Conformers of c1nsnc1CN[C@@H]1CCC[C@@H]2CCCCCC[C@@H]21 (computed, gas phase, atoms numbered as in the SMILES, hydrogens last, ±0.1 kcal/mol)

conformer  shape                                                                                                                energy above the lowest (kcal/mol)
1          N4-C5-C6-N7 -136°; C5-C6-N7-C8 71°; C6-N7-C8-C9 -172°; N7 on C8 equatorial; C13 on C12 equatorial; C18 on C19 axial  0.00
2          N4-C5-C6-N7 59°; C5-C6-N7-C8 52°; C6-N7-C8-C9 -172°; N7 on C8 equatorial; C13 on C12 equatorial; C18 on C19 axial    0.08
3          N4-C5-C6-N7 117°; C5-C6-N7-C8 -79°; C6-N7-C8-C9 -144°; N7 on C8 equatorial; C13 on C12 equatorial; C18 on C19 axial  0.39
4          N4-C5-C6-N7 138°; C5-C6-N7-C8 179°; C6-N7-C8-C9 -172°; N7 on C8 equatorial; C13 on C12 equatorial; C18 on C19 axial  0.44
5          N4-C5-C6-N7 -100°; C5-C6-N7-C8 53°; C6-N7-C8-C9 -172°; N7 on C8 equatorial; C13 on C12 equatorial; C18 on C19 axial  0.50